Relaxed molecules: calculated positions (Å); atoms in the order of the SMILES, hydrogens last

C#CCC(=O)/C=C(\O)C=C

C6=C7 Z: C4 and O8 on the same side

atom	x (Å)	y (Å)	z (Å)
C1	0.826	-1.884	3.053
C2	0.270	-2.151	2.018
C3	-0.399	-2.473	0.764
C4	-0.462	-1.359	-0.273
O5	-0.918	-1.655	-1.385
C6	-0.021	-0.033	0.052
C7	-0.096	0.967	-0.880
O8	-0.566	0.765	-2.101
C9	0.342	2.327	-0.583
C10	0.272	3.318	-1.476
H11	1.317	-1.658	3.966
H12	-1.429	-2.777	0.955
H13	0.087	-3.321	0.280
H14	0.374	0.182	1.031
H15	-0.816	-0.195	-2.140
H16	0.729	2.492	0.412
H17	0.604	4.314	-1.227
H18	-0.117	3.140	-2.467

N#CC[C@@H](Br)CCC(=O)O

C4 [C@@H]: H13, Br5, C6 clockwise seen from C3

atom	x (Å)	y (Å)	z (Å)
N1	2.138	2.463	2.189
C2	1.079	2.043	2.000
C3	-0.250	1.477	1.759
C4	-0.388	0.863	0.371
Br5	-0.347	2.290	-0.968
C6	0.684	-0.170	0.077
C7	0.500	-0.907	-1.236
C8	-0.718	-1.789	-1.245
O9	-1.484	-1.942	-0.327
O10	-0.866	-2.416	-2.426
H11	-0.426	0.694	2.498
H12	-0.997	2.254	1.908
H13	-1.379	0.430	0.282
H14	1.660	0.317	0.087
H15	0.667	-0.890	0.899
H16	0.425	-0.216	-2.076
H17	1.361	-1.544	-1.442
H18	-1.659	-2.961	-2.350

CS/C=C/C(=O)OC[N+](=O)[O-]

C3=C4 E: S2 and C5 on opposite sides

atom	x (Å)	y (Å)	z (Å)
C1	2.901	3.063	-0.236
S2	2.806	1.540	0.723
C3	1.211	1.024	0.315
C4	0.650	-0.114	0.751
C5	-0.708	-0.431	0.319
O6	-1.430	0.233	-0.378
O7	-1.104	-1.642	0.834
C8	-2.351	-2.065	0.410
N9	-2.280	-2.664	-0.978
O10	-1.219	-2.666	-1.564
O11	-3.341	-3.108	-1.386
H12	2.793	2.855	-1.297
H13	3.889	3.479	-0.052
H14	2.147	3.772	0.094
H15	0.636	1.672	-0.337
H16	1.159	-0.819	1.391
H17	-2.685	-2.865	1.059
H18	-3.074	-1.260	0.334

C#C/C=C/[C@@H](C=O)N(C)C

C5 [C@@H]: H14, C6, N8 clockwise seen from C4
C3=C4 E: C2 and C5 on opposite sides

atom	x (Å)	y (Å)	z (Å)
C1	-3.585	-2.034	-1.980
C2	-2.590	-1.796	-1.338
C3	-1.425	-1.538	-0.560
C4	-0.611	-0.498	-0.782
C5	0.639	-0.253	0.007
C6	1.805	-0.580	-0.914
O7	2.483	-1.570	-0.817
N8	0.742	1.143	0.410
C9	-0.399	1.545	1.219
C10	1.972	1.364	1.156
H11	-4.455	-2.239	-2.551
H12	-1.210	-2.229	0.245
H13	-0.824	0.198	-1.586
H14	0.684	-0.948	0.860
H15	1.973	0.166	-1.712
H16	-0.477	0.960	2.147
H17	-1.323	1.424	0.660
H18	-0.290	2.595	1.484
H19	2.043	2.416	1.426
H20	2.839	1.111	0.546
H21	2.014	0.763	2.076

CC/C=N\OC(=O)CS(C)(=O)=O

C3=N4 Z: C2 and O5 on the same side

atom	x (Å)	y (Å)	z (Å)
C1	-0.141	-0.514	-2.803
C2	0.199	-1.909	-2.270
C3	1.512	-1.901	-1.554
N4	1.755	-1.552	-0.352
O5	0.517	-1.221	0.292
C6	0.690	-0.392	1.339
O7	1.721	0.090	1.709
C8	-0.653	-0.104	1.964
S9	-1.268	1.488	1.429
C10	-0.167	2.643	2.176
O11	-1.103	1.555	0.007
O12	-2.566	1.646	2.013
H13	0.644	-0.147	-3.463
H14	-0.265	0.191	-1.984
H15	-1.070	-0.549	-3.369
H16	-0.583	-2.246	-1.593
H17	0.263	-2.621	-3.092
H18	2.416	-2.180	-2.084
H19	-1.419	-0.809	1.649
H20	-0.571	-0.086	3.048
H21	-0.276	2.585	3.255
H22	-0.482	3.617	1.813
H23	0.849	2.418	1.867

COC(=O)Cc1ccc([N+](=O)[O-])cc1

atom	x (Å)	y (Å)	z (Å)
C1	3.003	1.053	2.302
O2	2.639	0.515	1.023
C3	1.894	1.336	0.270
O4	1.566	2.444	0.606
C5	1.481	0.675	-1.024
C6	0.120	0.044	-0.862
C7	-1.004	0.851	-0.673
C8	-2.259	0.285	-0.509
C9	-2.372	-1.097	-0.537
N10	-3.697	-1.704	-0.371
O11	-4.649	-0.953	-0.216
O12	-3.769	-2.924	-0.396
C13	-1.277	-1.925	-0.719
C14	-0.027	-1.341	-0.879
H15	3.583	0.278	2.788
H16	2.111	1.286	2.877
H17	3.593	1.956	2.174
H18	2.215	-0.077	-1.303
H19	1.447	1.450	-1.787
H20	-0.889	1.925	-0.646
H21	-3.140	0.890	-0.364
H22	-1.411	-2.995	-0.733
H23	0.841	-1.970	-1.020

COCCOCS

atom	x (Å)	y (Å)	z (Å)
C1	-1.403	-0.187	2.857
O2	-0.364	-0.426	1.937
C3	-0.573	0.268	0.731
C4	0.568	-0.079	-0.193
O5	0.360	0.639	-1.396
C6	1.350	0.415	-2.353
S7	1.332	-1.238	-3.111
H8	-2.365	-0.523	2.459
H9	-1.173	-0.746	3.759
H10	-1.477	0.877	3.100
H11	-0.601	1.350	0.903
H12	-1.523	-0.027	0.270
H13	1.521	0.212	0.261
H14	0.587	-1.154	-0.382
H15	1.213	1.161	-3.128
H16	2.351	0.515	-1.924
H17	0.195	-1.059	-3.791

OB(O)CC(=S)B(O)O

atom	x (Å)	y (Å)	z (Å)
O1	0.973	1.371	-2.031
B2	0.184	0.406	-1.499
O3	-1.159	0.452	-1.740
C4	0.712	-0.753	-0.553
C5	0.614	-0.294	0.872
S6	1.921	0.264	1.676
B7	-0.813	-0.300	1.610
O8	-0.871	-0.282	2.960
O9	-1.977	-0.330	0.923
H10	1.892	1.303	-1.769
H11	-1.422	1.216	-2.259
H12	0.078	-1.630	-0.702
H13	1.744	-1.007	-0.791
H14	0.012	-0.186	3.332
H15	-1.887	-0.228	-0.029